Computed isomers of C14H16BrN5O3S (gas phase, 298.15 K, ±1 kcal/mol):

isomer: ΔH relative to the lowest isomer listed (kcal/mol)
NS(=O)(=O)[C@H]1c2cnccc2CCCC[C@H]1C(=O)n1nncc1Br: 0.0
Cc1csnc1[C@](Br)(/N=N/[C@@H]1CCCC[C@H]1C(=O)O)c1ncon1: 12.0